## Isomers, calculated (gas phase, 298.15 K, machine-learned potential, ±1.3 kJ/mol)

### C16H22F3NO2

isomer: ΔH relative to the lowest isomer listed (kJ/mol)
- C#C[C@@]1(OC(F)(F)F)CC[C@@H]([C@H](O)[C@@H]2C[C@H]3CNCC[C@@H]32)C1: 36.2
- C#C[C@@]1(OC(F)(F)F)CC[C@@H]([C@@H](O)[C@@H]2C[C@@H]3CNCC[C@@H]32)C1: 14.3
- C#C[C@@]1(OC(F)(F)F)CC[C@@H]([C@@H](O)[C@H]2C[C@H]3CNCC[C@H]32)C1: 9.3
- C#C[C@@]1(OC(F)(F)F)CC[C@@H]([C@H](O)[C@H]2C[C@@H]3CNCC[C@@H]32)C1: 0.0

### C9H18O

- CC(C)[C@@H](CO)CC1CC1: 124.9
- CC[C@H]1CC[C@H](OC)CC1: 43.3
- C[C@@H](CC=O)CC(C)(C)C: 34.5
- CC[C@@H]1CCCC[C@H]1CO: 16.4
- CC(C)[C@@H]1CCCC[C@H]1O: 0.0

### C13H24N2OS

- C1CCC(NC[C@@]23CCOC[C@@H]2NCSC3)C1: 6.5
- C1CCC(NC[C@@]23CCOC[C@H]2NCSC3)C1: 0.0